Bond strengths (calculated, isolated molecules, 298.15 K, from a machine-learned potential, ±2 kJ/mol)

**CC(=O)CC1CN1C#N**

| bond | radicals formed | bond dissociation enthalpy (kJ/mol) |
| --- | --- | --- |
| C-C | C[C]=O + [CH2]C1CN1C#N | 339.0 |
| C-C | [CH3] + N#CN1CC1C[C]=O | 359.7 |
| C-H | CC(=O)[CH]C1CN1C#N + [H] | 382.0 |
| C-C | [CH2]C(C)=O + N#CN1[CH]C1 | 390.0 |
| C-H | [CH2]C(=O)CC1CN1C#N + [H] | 403.9 |
| C-H | CC(=O)C[C]1CN1C#N + [H] | 442.3 |
| C-H | CC(=O)CC1[CH]N1C#N + [H] | 446.6 |
| C-N | CC(=O)CC1C[N]1 + [C]#N | 448.7 |

**COCC1C=C(C#N)C1**

| bond | radicals formed | bond dissociation enthalpy (kJ/mol) |
| --- | --- | --- |
| C-C | [CH2]OC + N#CC1=C[CH]C1 | 312.9 |
| C-O | [CH3] + N#CC1=CC(C[O])C1 | 354.2 |
| C-O | C[O] + [CH2]C1C=C(C#N)C1 | 357.7 |
| C-H | COC[C]1C=C(C#N)C1 + [H] | 362.6 |
| C-H | COCC1[CH]C(C#N)=C1 + [H] | 389.8 |
| C-H | CO[CH]C1C=C(C#N)C1 + [H] | 394.7 |
| C-H | [CH2]OCC1C=C(C#N)C1 + [H] | 404.6 |
| C-H | COCC1[C]=C(C#N)C1 + [H] | 472.9 |
| C-C | COCC1C=[C]C1 + [C]#N | 561.4 |

**CN(C)c1cccc(NCC(C)(C)C)c1**

| bond | radicals formed | bond dissociation enthalpy (kJ/mol) |
| --- | --- | --- |
| C-N | [CH3] + C[N]c1cccc(NCC(C)(C)C)c1 | 288.1 |
| C-N | CN(C)c1cccc([NH])c1 + [CH2]C(C)(C)C | 306.1 |
| C-C | [CH2]Nc1cccc(N(C)C)c1 + C[C](C)C | 324.7 |
| N-H | CN(C)c1cccc([N]CC(C)(C)C)c1 + [H] | 362.0 |
| C-C | C[C](C)CNc1cccc(N(C)C)c1 + [CH3] | 362.9 |
| C-H | [CH2]N(C)c1cccc(NCC(C)(C)C)c1 + [H] | 376.5 |
| C-H | CN(C)c1cccc(N[CH]C(C)(C)C)c1 + [H] | 380.3 |
| C-N | C[N]C + CC(C)(C)CNc1c[c]ccc1 | 393.3 |
| C-N | CN(C)c1c[c]ccc1 + CC(C)(C)C[NH] | 413.9 |
| C-H | [CH2]C(C)(C)CNc1cccc(N(C)C)c1 + [H] | 427.5 |
| C-H | CN(C)c1[c]c(NCC(C)(C)C)ccc1 + [H] | 463.9 |
| C-H | CN(C)c1c[c]cc(NCC(C)(C)C)c1 + [H] | 468.5 |
| C-H | CN(C)c1[c]ccc(NCC(C)(C)C)c1 + [H] | 469.6 |
| C-H | CN(C)c1cc[c]c(NCC(C)(C)C)c1 + [H] | 474.8 |

**COCNC(=S)NS**

| bond | radicals formed | bond dissociation enthalpy (kJ/mol) |
| --- | --- | --- |
| N-S | COCNC([NH])=S + [SH] | 255.7 |
| S-H | COCNC(=S)N[S] + [H] | 299.0 |
| C-N | COCN[C]=S + [NH]S | 315.0 |
| C-O | C[O] + [CH2]NC(=S)NS | 344.3 |
| C-O | [CH3] + [O]CNC(=S)NS | 349.6 |
| C-N | [CH2]OC + [NH]C(=S)NS | 350.0 |
| N-H | COCNC(=S)[N]S + [H] | 355.6 |
| C-N | COC[NH] + S=[C]NS | 392.9 |
| C-H | CO[CH]NC(=S)NS + [H] | 393.2 |
| C-H | [CH2]OCNC(=S)NS + [H] | 406.3 |
| N-H | COC[N]C(=S)NS + [H] | 419.1 |

**CCc1ccc(NC(C)=O)cc1**

| bond | radicals formed | bond dissociation enthalpy (kJ/mol) |
| --- | --- | --- |
| C-C | [CH3] + [CH2]c1ccc(NC(C)=O)cc1 | 321.2 |
| C-N | CCc1ccc([NH])cc1 + C[C]=O | 343.6 |
| C-H | C[CH]c1ccc(NC(C)=O)cc1 + [H] | 363.4 |
| C-C | CCc1ccc(N[C]=O)cc1 + [CH3] | 366.7 |
| N-H | CCc1ccc([N]C(C)=O)cc1 + [H] | 398.1 |
| C-H | [CH2]C(=O)Nc1ccc(CC)cc1 + [H] | 409.4 |
| C-H | [CH2]Cc1ccc(NC(C)=O)cc1 + [H] | 425.1 |
| C-C | [CH2]C + CC(=O)Nc1cc[c]cc1 | 429.8 |
| C-N | CCc1cc[c]cc1 + CC([NH])=O | 458.6 |
| C-H | CCc1[c]cc(NC(C)=O)cc1 + [H] | 470.3 |
| C-H | CCc1c[c]c(NC(C)=O)cc1 + [H] | 471.5 |

**CCc1ccc2ccc([N+](=O)[O-])cc2n1**

| bond | radicals formed | bond dissociation enthalpy (kJ/mol) |
| --- | --- | --- |
| C-N | CCc1ccc2cc[c]cc2n1 + O=[N+][O-] | 305.7 |
| C-C | [CH3] + [CH2]c1ccc2ccc([N+](=O)[O-])cc2n1 | 329.8 |
| C-H | C[CH]c1ccc2ccc([N+](=O)[O-])cc2n1 + [H] | 363.0 |
| C-C | [CH2]C + O=[N+]([O-])c1ccc2cc[c]nc2c1 | 414.0 |
| C-H | [CH2]Cc1ccc2ccc([N+](=O)[O-])cc2n1 + [H] | 425.6 |
| C-H | CCc1c[c]c2ccc([N+](=O)[O-])cc2n1 + [H] | 471.2 |
| C-H | CCc1[c]cc2ccc([N+](=O)[O-])cc2n1 + [H] | 472.7 |
| C-H | CCc1ccc2[c]cc([N+](=O)[O-])cc2n1 + [H] | 474.6 |
| C-H | CCc1ccc2c[c]c([N+](=O)[O-])cc2n1 + [H] | 484.6 |
| C-H | CCc1ccc2ccc([N+](=O)[O-])[c]c2n1 + [H] | 492.6 |

**CN(C)c1ccc(O[N+](=O)[O-])cc1**

| bond | radicals formed | bond dissociation enthalpy (kJ/mol) |
| --- | --- | --- |
| N-O | CN(C)c1ccc([O])cc1 + O=[N+][O-] | 51.3 |
| C-N | [CH3] + C[N]c1ccc(O[N+](=O)[O-])cc1 | 296.4 |
| C-H | [CH2]N(C)c1ccc(O[N+](=O)[O-])cc1 + [H] | 378.3 |
| C-N | C[N]C + O=[N+]([O-])Oc1cc[c]cc1 | 401.2 |
| C-O | CN(C)c1cc[c]cc1 + [O][N+](=O)[O-] | 401.9 |
| C-H | CN(C)c1[c]cc(O[N+](=O)[O-])cc1 + [H] | 467.4 |
| C-H | CN(C)c1c[c]c(O[N+](=O)[O-])cc1 + [H] | 478.7 |

**CCc1cccc(NCN)c1**

| bond | radicals formed | bond dissociation enthalpy (kJ/mol) |
| --- | --- | --- |
| C-N | CCc1cccc([NH])c1 + [CH2]N | 288.9 |
| C-C | [CH3] + [CH2]c1cccc(NCN)c1 | 324.1 |
| C-N | [CH2]Nc1cccc(CC)c1 + [NH2] | 335.2 |
| N-H | CCc1cccc([N]CN)c1 + [H] | 370.7 |
| C-H | C[CH]c1cccc(NCN)c1 + [H] | 371.5 |
| C-H | CCc1cccc(N[CH]N)c1 + [H] | 379.4 |
| C-N | CCc1c[c]ccc1 + [NH]CN | 419.3 |
| C-H | [CH2]Cc1cccc(NCN)c1 + [H] | 425.5 |
| N-H | CCc1cccc(NC[NH])c1 + [H] | 425.7 |
| C-C | [CH2]C + NCNc1c[c]ccc1 | 426.6 |
| C-H | CCc1[c]c(NCN)ccc1 + [H] | 468.1 |
| C-H | CCc1c[c]cc(NCN)c1 + [H] | 469.6 |
| C-H | CCc1cc[c]c(NCN)c1 + [H] | 470.0 |
| C-H | CCc1[c]ccc(NCN)c1 + [H] | 475.3 |